# Geometry and vibrations (computed, gas phase, Å, at the energy minimum)

## NCOC(=O)/C=C\Cl, C4H6ClNO2

Vibrational wavenumbers, cm⁻¹: 27, 75, 115, 138, 201, 327, 344, 398, 430, 531, 695, 729, 797, 824, 842, 935, 943, 966, 988, 1185, 1208, 1253, 1261, 1388, 1389, 1427, 1518, 1663, 1681, 1778, 3095, 3154, 3200, 3219, 3540, 3630
Zero-point energy: 274.5 kJ/mol
Entropy at 298.15 K (vibrations below 60 cm^-1 counted as 60): 389.5 J/(mol K)
Rotational constants (GHz): 6.489, 0.690, 0.628

14
C4H6ClNO2
N -0.9558 -0.5014 2.7597
H -2.0022 -0.3231 0.9864
C -1.1146 0.0683 1.4749
H -1.1902 1.1497 1.5397
H 1.8923 -0.7318 -0.8619
C -0.0432 0.2507 -0.6199
H -0.8917 -1.5074 2.7203
O 0.0323 -0.2458 0.6277
O -0.9712 0.9053 -1.0248
H -0.1405 -0.1419 3.2328
Cl 0.4465 1.1380 -3.6822
C 1.4311 0.1992 -2.6489
C 1.1627 -0.1302 -1.3838
H 2.3446 -0.1298 -3.1201

## C(#C[C@@H]1C[C@H]2NCC[C@@H]2CN1)c1cccnc1, C14H17N3

Vibrational wavenumbers, cm⁻¹: 5, 27, 44, 88, 103, 128, 168, 221, 283, 312, 320, 337, 358, 405, 428, 472, 499, 514, 530, 570, 585, 629, 679, 687, 718, 770, 788, 809, 818, 838, 871, 882, 936, 947, 952, 967, 972, 987, 1004, 1012, 1036, 1043, 1062, 1081, 1110, 1133, 1134, 1143, 1159, 1172, 1202, 1212, 1229, 1239, 1259, 1261, 1281, 1290, 1298, 1326, 1332, 1347, 1353, 1360, 1361, 1387, 1411, 1419, 1442, 1469, 1485, 1489, 1500, 1510, 1512, 1521, 1607, 1635, 2282, 2963, 2992, 3017, 3042, 3047, 3064, 3065, 3083, 3098, 3106, 3118, 3177, 3180, 3198, 3214, 3488, 3533
Zero-point energy: 766.4 kJ/mol
Entropy at 298.15 K (vibrations below 60 cm^-1 counted as 60): 502.3 J/(mol K)
Rotational constants (GHz): 0.934, 0.219, 0.199

34
C14H17N3
H 1.5391 -1.6537 1.6417
H 1.8884 2.6720 -0.7342
C -2.8301 -1.5912 -1.1710
H -0.0061 0.2594 1.3521
H 1.0221 3.7292 2.0891
H -5.0964 -2.5911 -3.2617
C 1.0016 0.4404 1.7477
H 2.9120 -0.5300 1.6795
C 1.9630 -0.6670 -0.2395
C -0.3869 -1.3895 -1.3210
C 1.4960 1.7479 -0.3103
N 0.8656 0.6487 3.1857
H -0.7771 1.9330 3.4616
C 1.9004 -0.6853 1.2973
H -0.8463 -2.3676 -3.7956
C -1.7394 -2.2361 -3.2021
C 0.2950 2.0124 3.2876
C -2.9919 -2.5489 -3.7053
C 0.5721 2.7491 1.9417
H 0.4703 1.6115 -0.6824
C -1.6440 -1.7412 -1.9004
H 1.7982 0.6615 3.5845
H -0.3588 2.8888 1.3894
H 2.7227 -1.3786 -0.5647
N -4.0372 -1.8879 -1.6468
H 2.5169 1.9120 1.5413
C 1.4839 1.7788 1.2015
C 0.6733 -1.0894 -0.8204
N 2.3915 0.6562 -0.7089
H -3.1085 -2.9339 -4.7077
C -4.1053 -2.3577 -2.8958
H -2.7871 -1.2139 -0.1574
H 0.7284 2.5302 4.1408
H 2.4750 0.6318 -1.7164

## CCn1cc(C)c(OC)c1, C8H13NO

Vibrational wavenumbers, cm⁻¹: 42, 75, 99, 116, 177, 204, 217, 239, 264, 321, 368, 396, 540, 595, 605, 620, 627, 700, 770, 798, 812, 956, 1009, 1039, 1066, 1081, 1111, 1126, 1183, 1186, 1207, 1234, 1253, 1293, 1392, 1412, 1417, 1424, 1430, 1461, 1482, 1488, 1497, 1499, 1499, 1509, 1515, 1518, 1594, 1633, 3007, 3036, 3043, 3054, 3068, 3097, 3099, 3119, 3124, 3132, 3150, 3245, 3267
Zero-point energy: 523.6 kJ/mol
Entropy at 298.15 K (vibrations below 60 cm^-1 counted as 60): 431.8 J/(mol K)
Rotational constants (GHz): 1.996, 0.937, 0.684

23
C8H13NO
H 2.2747 0.9996 3.3834
H -2.6061 -2.5045 0.1053
H -0.1880 1.0623 2.9470
H -1.5700 -2.8134 -1.2890
H -1.3929 -0.8479 1.9237
O -0.3476 -0.3014 -2.4730
H 1.7149 -0.5504 2.7393
H 0.2328 1.6260 -2.9531
C 0.5281 0.5886 -3.1299
C 0.3126 0.7503 -0.3337
C 0.5251 1.1422 2.1272
H 0.6582 2.2036 1.9165
H 1.0207 1.5221 -0.5760
H -2.8783 -1.6513 -1.4148
C -2.1106 -2.0390 -0.7450
C -0.3712 -0.1506 -1.1220
H 1.5558 0.4467 -2.7858
C -1.1905 -0.9566 -0.2897
C -0.9696 -0.5096 0.9929
C 1.8519 0.5049 2.5095
H 2.5642 0.5849 1.6900
N -0.0790 0.5258 0.9675
H 0.4649 0.3674 -4.1904